**Electron affinities of radicals (computed, gas phase, 298.15 K, from a machine-learned potential, ±2 kJ/mol)**

radical: anion, electron affinity (kJ/mol)
- O=C1CCC(O)C[C]1C1CC1: O=C1CCC(O)C[C-]1C1CC1, 158
- O=C1CCC(F)C[C]1C1CC1: O=C1CCC(F)C[C-]1C1CC1, 167
- O=C1[CH]CC(O)CC1: O=C1[CH-]CC(O)CC1, 171
- O=C1CCC(O)C[C]1F: O=C1CCC(O)C[C-]1F, 173
- O=C1[CH]CC(O)CC1C1CC1: O=C1[CH-]CC(O)CC1C1CC1, 177
- O=C1[CH]CC(F)CC1C1CC1: O=C1[CH-]CC(F)CC1C1CC1, 190
- O=C1CCC(O)C[C]1Cl: O=C1CCC(O)C[C-]1Cl, 198
- O=C1[CH]CC(F)CC1c1ccccc1: O=C1[CH-]CC(F)CC1c1ccccc1, 201
- O=C1CCC(F)C[C]1Cl: O=C1CCC(F)C[C-]1Cl, 206
- O=C1[CH]CC(O)CC1F: O=C1[CH-]CC(O)CC1F, 206
- O=C1[CH]CC(O)CC1Cl: O=C1[CH-]CC(O)CC1Cl, 207
- O=C1CCC(O)C[C]1CO: O=C1CCC(O)C[C-]1CO, 207
- O=C1CCC(F)C[C]1c1ccccc1: O=C1CCC(F)C[C-]1c1ccccc1, 218
- O=C1[CH]CC(F)CC1Cl: O=C1[CH-]CC(F)CC1Cl, 219
- O=C1[CH]CC(O)CC1CO: O=C1[CH-]CC(O)CC1CO, 229
- [O]C1CCC(=O)CC1: O=C1CCC([O-])CC1, 234
- [O]C1CCC(=O)C(C2CC2)C1: O=C1CCC([O-])CC1C1CC1, 237
- [O]C1CCC(=O)C(CO)C1: O=C1CCC([O-])CC1CO, 249
- [O]C1CCC(=O)C(F)C1: O=C1CCC([O-])CC1F, 261
- [O]C1CCC(=O)C(Cl)C1: O=C1CCC([O-])CC1Cl, 264
- [O]CC1CC(O)CCC1=O: O=C1CCC(O)CC1C[O-], 277